## Vibrations of CN(CC(=O)N[C@H]1CO[C@@H]2OC[C@@H]3CNCN[C@]321)c1nnon1, C12H19N7O4 (computed, gas phase, harmonic)

Harmonic vibrations (cm^-1): 17, 38, 51, 60, 69, 84, 123, 139, 157, 171, 181, 199, 228, 253, 264, 286, 299, 332, 347, 384, 404, 430, 455, 460, 506, 525, 536, 556, 583, 609, 634, 638, 643, 668, 679, 754, 760, 784, 801, 806, 821, 882, 909, 915, 926, 937, 948, 954, 972, 991, 997, 1012, 1018, 1030, 1050, 1052, 1072, 1080, 1101, 1126, 1134, 1139, 1153, 1160, 1170, 1192, 1204, 1213, 1232, 1246, 1255, 1261, 1271, 1290, 1304, 1322, 1328, 1353, 1362, 1367, 1370, 1372, 1382, 1388, 1399, 1404, 1429, 1465, 1468, 1483, 1492, 1494, 1499, 1504, 1507, 1514, 1518, 1533, 1540, 1651, 1728, 2986, 3019, 3030, 3043, 3057, 3063, 3091, 3092, 3099, 3109, 3116, 3118, 3134, 3153, 3158, 3161, 3513, 3516, 3558
Zero-point energy: 217.0 kcal/mol
Entropy at 298.15 K (vibrations below 60 cm^-1 counted as 60): 597.9 J/(mol K)
Rotational constants (GHz): 0.446, 0.205, 0.170